**Proton affinities (computed, isolated molecules, 298.15 K, ±1.9 kJ/mol)**

N#CCC=CC=C=O

{"ion_formed": "[NH+]#CCC=CC=C=O", "atom": "N", "proton_affinity_kj_per_mol": 798.9}

NC(=O)C=CC=C=O

{"ion_formed": "NC(=[OH+])C=CC=C=O", "atom": "O", "proton_affinity_kj_per_mol": 898.8}

O=C=CC=CBr

{"ion_formed": "[OH+]=C=CC=CBr", "atom": "O", "proton_affinity_kj_per_mol": 662.4}